Conformers, calculated (gas phase, atoms numbered as in the SMILES, hydrogens last, from a machine-learned potential, ±0.1 kcal/mol)

C=CCC(=O)O/N=C/OC(C)=O

conformer	shape	relative energy (kcal/mol)
1	C1-C2-C3-C4 -131°; C2-C3-C4-O5 -23°; C3-C4-O6-N7 175°; C4-O6-N7-C8 173°; N7-C8-O9-C10 178°	0.00
2	C1-C2-C3-C4 130°; C2-C3-C4-O5 16°; C3-C4-O6-N7 -177°; C4-O6-N7-C8 179°; N7-C8-O9-C10 179°	0.01
3	C1-C2-C3-C4 -129°; C2-C3-C4-O5 -2°; C3-C4-O6-N7 1°; C4-O6-N7-C8 -180°; N7-C8-O9-C10 -179°	0.21
4	C1-C2-C3-C4 -124°; C2-C3-C4-O5 -69°; C3-C4-O6-N7 -179°; C4-O6-N7-C8 173°; N7-C8-O9-C10 -179°	0.26

C=CCC(=O)O/N=C\OC(C)=O

conformer	shape	relative energy (kcal/mol)
1	C1-C2-C3-C4 -128°; C2-C3-C4-O5 -13°; C3-C4-O6-N7 178°; C4-O6-N7-C8 -180°; N7-C8-O9-C10 -180°	0.00
2	C1-C2-C3-C4 -131°; C2-C3-C4-O5 -31°; C3-C4-O6-N7 175°; C4-O6-N7-C8 175°; N7-C8-O9-C10 180°	0.01
3	C1-C2-C3-C4 128°; C2-C3-C4-O5 2°; C3-C4-O6-N7 -1°; C4-O6-N7-C8 179°; N7-C8-O9-C10 180°	0.06
4	C1-C2-C3-C4 -124°; C2-C3-C4-O5 -58°; C3-C4-O6-N7 179°; C4-O6-N7-C8 175°; N7-C8-O9-C10 -177°	0.22
5	C1-C2-C3-C4 -122°; C2-C3-C4-O5 -72°; C3-C4-O6-N7 -179°; C4-O6-N7-C8 173°; N7-C8-O9-C10 -178°	0.29

c1ccc(O[C@]23CCCC[C@@H]2CNCCC3)cc1

conformer	shape	relative energy (kcal/mol)
1	C3-C4-O5-C6 -40°; C4-O5-C6-C7 -46°; O5 on C6 axial; C16 on C6 equatorial; C12 on C11 equatorial	0.00
2	C3-C4-O5-C6 -11°; C4-O5-C6-C7 -57°; O5 on C6 axial; C16 on C6 equatorial; C12 on C11 equatorial	0.62
3	C3-C4-O5-C6 180°; C4-O5-C6-C7 -64°; O5 on C6 axial; C16 on C6 equatorial; C12 on C11 equatorial	0.71
4	C3-C4-O5-C6 -26°; C4-O5-C6-C7 -51°; O5 on C6 axial; C16 on C6 equatorial; C12 on C11 equatorial	1.22